# Computed effects of one substituent (gas phase, 298.15 K, ±2 kJ/mol)

## Bond dissociation enthalpy

substituent	molecule	product	bond dissociation enthalpy (kJ/mol)
benzyl	NC(CCc1ccccc1)CC1CC1	[NH]C(CCc1ccccc1)CC1CC1 + [H]	417.5
hydroxy	NC(CO)CC1CC1	[NH]C(CO)CC1CC1 + [H]	420.7
vinyl	C=CCC(N)CC1CC1	C=CCC([NH])CC1CC1 + [H]	421.0
H	CC(N)CC1CC1	CC([NH])CC1CC1 + [H]	421.4
methoxy	COCC(N)CC1CC1	COCC([NH])CC1CC1 + [H]	421.6
acetoxy	CC(=O)OCC(N)CC1CC1	CC(=O)OCC([NH])CC1CC1 + [H]	421.8
formyl	NC(CC=O)CC1CC1	[NH]C(CC=O)CC1CC1 + [H]	422.1
nitro	NC(CC1CC1)C[N+](=O)[O-]	[NH]C(CC1CC1)C[N+](=O)[O-] + [H]	422.4
methoxycarbonyl	COC(=O)CC(N)CC1CC1	COC(=O)CC([NH])CC1CC1 + [H]	422.7
acetamido	CC(=O)NCC(N)CC1CC1	CC(=O)NCC([NH])CC1CC1 + [H]	422.8
ethynyl	C#CCC(N)CC1CC1	C#CCC([NH])CC1CC1 + [H]	422.9
phenyl	NC(Cc1ccccc1)CC1CC1	[NH]C(Cc1ccccc1)CC1CC1 + [H]	423.1
cyano	N#CCC(N)CC1CC1	N#CCC([NH])CC1CC1 + [H]	423.7
bromo	NC(CBr)CC1CC1	[NH]C(CBr)CC1CC1 + [H]	423.7
methylsulfonyl	CS(=O)(=O)CC(N)CC1CC1	CS(=O)(=O)CC([NH])CC1CC1 + [H]	424.2
acetyl	CC(=O)CC(N)CC1CC1	CC(=O)CC([NH])CC1CC1 + [H]	424.6
chloro	NC(CCl)CC1CC1	[NH]C(CCl)CC1CC1 + [H]	425.3
hydroxymethyl	NC(CCO)CC1CC1	[NH]C(CCO)CC1CC1 + [H]	425.4
fluoro	NC(CF)CC1CC1	[NH]C(CF)CC1CC1 + [H]	425.6
trifluoromethyl	NC(CC1CC1)CC(F)(F)F	[NH]C(CC1CC1)CC(F)(F)F + [H]	427.1

substituent	molecule	product	bond dissociation enthalpy (kJ/mol)
4-cyanophenyl	N#Cc1ccc(CN(C=O)CC(F)(F)F)cc1	[CH2]c1ccc(C#N)cc1 + O=C[N]CC(F)(F)F	339.9
silyl	O=CN(C[SiH3])CC(F)(F)F	O=C[N]CC(F)(F)F + [CH2][SiH3]	370.2
oxiranyl	O=CN(CC1CO1)CC(F)(F)F	O=C[N]CC(F)(F)F + [CH2]C1CO1	388.4
H	CN(C=O)CC(F)(F)F	[CH3] + O=C[N]CC(F)(F)F	391.4
carboxymethyl	O=CN(CCC(=O)O)CC(F)(F)F	O=C[N]CC(F)(F)F + [CH2]CC(=O)O	394.6
hydroxy	O=CN(CO)CC(F)(F)F	O=C[N]CC(F)(F)F + [CH2]O	399.7
hydroxymethyl	O=CN(CCO)CC(F)(F)F	O=C[N]CC(F)(F)F + [CH2]CO	401.6
2-hydroxyethyl	O=CN(CCCO)CC(F)(F)F	O=C[N]CC(F)(F)F + [CH2]CCO	402.2

## Deprotonation enthalpy

substituent	molecule	product	deprotonation enthalpy (kJ/mol)
formyl	O=CCCCCCO	O=C[CH-]CCCCO	1460.8
acetyl	CC(=O)CCCCCO	CC(=O)[CH-]CCCCO	1476.9
nitro	O=[N+]([O-])CCCCCO	O=[N+]([O-])[CH-]CCCCO	1479.7
carboxy	O=C(O)CCCCCO	O=C(O)[CH-]CCCCO	1490.2
methylsulfonyl	CS(=O)(=O)CCCCCO	CS(=O)(=O)[CH-]CCCCO	1508.4
methoxycarbonyl	COC(=O)CCCCCO	COC(=O)[CH-]CCCCO	1510.9
carbamoyl	NC(=O)CCCCCO	NC(=O)[CH-]CCCCO	1511.9
cyano	N#CCCCCCO	N#C[CH-]CCCCO	1555.5